## Conformers of OCC[C@@H]1CN[C@H]2NCC[C@@H]2C1, calculated (gas phase, atoms numbered as in the SMILES, hydrogens last, machine-learned potential, ±0.004 eV)

conformer	shape	ΔE (eV)
1	H13-O1-C2-C3 178°; O1-C2-C3-C4 58°; C2-C3-C4-C5 -177°; C3 on C4 equatorial; N8 on C7 equatorial; C10 on C11 equatorial	0.000
2	H13-O1-C2-C3 -177°; O1-C2-C3-C4 -57°; C2-C3-C4-C5 -61°; C3 on C4 equatorial; N8 on C7 equatorial; C10 on C11 equatorial	0.006
3	H13-O1-C2-C3 -64°; O1-C2-C3-C4 -57°; C2-C3-C4-C5 -62°; C3 on C4 equatorial; N8 on C7 equatorial; C10 on C11 equatorial	0.018
4	H13-O1-C2-C3 -58°; O1-C2-C3-C4 179°; C2-C3-C4-C5 -173°; C3 on C4 equatorial; N8 on C7 equatorial; C10 on C11 equatorial	0.026
5	H13-O1-C2-C3 58°; O1-C2-C3-C4 -178°; C2-C3-C4-C5 -64°; C3 on C4 equatorial; N8 on C7 equatorial; C10 on C11 equatorial	0.033